## Calculated bond dissociation enthalpy by substituent (isolated molecules, 298.15 K, ±0.4 kcal/mol)

substituent         molecule             product                      bond dissociation enthalpy (kcal/mol)
amino               CC(N)CCN             [CH3] + N[CH]CCN             83.4
phosphonooxy        CC(CCN)OP(=O)(O)O    [CH3] + NCC[CH]OP(=O)(O)O    89.9
methylsulfonyloxy   CC(CCN)OS(C)(=O)=O   [CH3] + CS(=O)(=O)O[CH]CCN   91.6
isopropyl           CC(C)C(C)CCN         CC(C)[CH]CCN + [CH3]         86.8
diazomethyl         CC(C=[N+]=[N-])CCN   [CH3] + [N-]=[N+]=C[CH]CCN   63.1
hydroxymethyl       CC(CO)CCN            [CH3] + NCC[CH]CO            88.5
acetoxy             CC(=O)OC(C)CCN       CC(=O)O[CH]CCN + [CH3]       91.2
peroxycarboxy       CC(CCN)C(=O)OO       [CH3] + NCC[CH]C(=O)OO       83.0
methyl              CC(C)CCN             [CH3] + C[CH]CCN             87.6
formyl              CC(C=O)CCN           [CH3] + NCC[CH]C=O           79.7
methoxy             COC(C)CCN            CO[CH]CCN + [CH3]            85.4
dimethylphosphoryl  CC(CCN)P(C)(C)=O     [CH3] + CP(C)(=O)[CH]CCN     85.6
mercapto            CC(S)CCN             [CH3] + NCC[CH]S             83.5
ethynyl             C#CC(C)CCN           C#C[CH]CCN + [CH3]           78.4
chloro              CC(Cl)CCN            [CH3] + NCC[CH]Cl            88.8
bromo               CC(Br)CCN            [CH3] + NCC[CH]Br            89.7
benzyl              CC(CCN)Cc1ccccc1     [CH3] + NCC[CH]Cc1ccccc1     88.2
cyano               CC(C#N)CCN           [CH3] + N#C[CH]CCN           83.3
hydroxy             CC(O)CCN             [CH3] + NCC[CH]O             85.4
ethyl               CCC(C)CCN            CC[CH]CCN + [CH3]            87.0
tert-butyl          CC(CCN)C(C)(C)C      [CH3] + CC(C)(C)[CH]CCN      85.4
carbamoyl           CC(CCN)C(N)=O        [CH3] + NCC[CH]C(N)=O        85.4
trifluoromethyl     CC(CCN)C(F)(F)F      [CH3] + NCC[CH]C(F)(F)F      90.9
dimethylamino       CC(CCN)N(C)C         [CH3] + CN(C)[CH]CCN         81.1
nitro               CC(CCN)[N+](=O)[O-]  [CH3] + NCC[CH][N+](=O)[O-]  88.8
acetyl              CC(=O)C(C)CCN        CC(=O)[CH]CCN + [CH3]        81.9
acetamido           CC(=O)NC(C)CCN       CC(=O)N[CH]CCN + [CH3]       82.7
methoxycarbonyl     COC(=O)C(C)CCN       COC(=O)[CH]CCN + [CH3]       83.7
carboxy             CC(CCN)C(=O)O        [CH3] + NCC[CH]C(=O)O        83.6
vinyl               C=CC(C)CCN           C=C[CH]CCN + [CH3]           75.0
phenyl              CC(CCN)c1ccccc1      [CH3] + NCC[CH]c1ccccc1      77.4
methylsulfonyl      CC(CCN)S(C)(=O)=O    [CH3] + CS(=O)(=O)[CH]CCN    89.3
cyclopropyl         CC(CCN)C1CC1         [CH3] + NCC[CH]C1CC1         86.3
fluoro              CC(F)CCN             [CH3] + NCC[CH]F             92.5
aminomethyl         CC(CN)CCN            [CH3] + NC[CH]CCN            88.1
methylthio          CSC(C)CCN            CS[CH]CCN + [CH3]            81.8